Isomers (calculated, gas phase, 298.15 K, ±0.2 kcal/mol)

C17H24O

isomer	ΔH relative to the lowest isomer listed (kcal/mol)
c1ccc(CO[C@H]2CC[C@@H]3CCCCC[C@@H]32)cc1	0.0
c1ccc(CO[C@H]2CC[C@H]3CCCCC[C@@H]32)cc1	0.7
c1ccc(CO[C@H]2CC[C@@H]3CCCCC[C@H]32)cc1	1.4
c1ccc(CO[C@H]2CC[C@H]3CCCCC[C@H]32)cc1	1.8

C7H14FNO

isomer	ΔH relative to the lowest isomer listed (kcal/mol)
CN(C)[C@H]1CCC[C@H](F)O1	0.0
CN(C)[C@H]1CCC[C@@H](F)O1	2.4